Computed electron affinities of radicals (gas phase, 298.15 K, from a machine-learned potential, ±2 kJ/mol)

radical: anion; electron affinity (kJ/mol)
[O]CC1=CCCC1: [O-]CC1=CCCC1; 185.6
[O]CC1=CCCC1CF: [O-]CC1=CCCC1CF; 215.5
[O]CC1=CCCC1F: [O-]CC1=CCCC1F; 200.4
[O]CC1=CCCC1c1ccc(F)cc1: [O-]CC1=CCCC1c1ccc(F)cc1; 219.1